## Reaction energies, computed (isolated molecules, 298.15 K, from a machine-learned potential, ±0.7 kcal/mol)

{"reaction": "CC1COC(N)C1 + ClCl (chlorine) -> NC1CC(CCl)CO1 + Cl (hydrogen chloride)", "type": "chlorination of a saturated carbon", "delta_h_kcal_per_mol": -28.3}
{"reaction": "CC1COC(N)C1 + ClCl (chlorine) -> CC1CC(N)OC1Cl + Cl (hydrogen chloride)", "type": "chlorination of a saturated carbon", "delta_h_kcal_per_mol": -36.3}
{"reaction": "CC(=O)OC1CCCC(F)O1 + O (water) -> CC(=O)O (acetic acid) + OC1CCCC(F)O1", "type": "hydrolysis of the C(=O)-O bond", "delta_h_kcal_per_mol": 0.4}
{"reaction": "CC(=O)OC1CCCC(F)O1 + ClCl (chlorine) -> CC(=O)OC1(Cl)CCCC(F)O1 + Cl (hydrogen chloride)", "type": "chlorination of a saturated carbon", "delta_h_kcal_per_mol": -26.9}
{"reaction": "CC(=O)OC1CCCC(F)O1 + ClCl (chlorine) -> O=C(CCl)OC1CCCC(F)O1 + Cl (hydrogen chloride)", "type": "chlorination of a saturated carbon", "delta_h_kcal_per_mol": -23.2}
{"reaction": "CC(=O)OC1CCCC(F)O1 + C (methane) -> CC (ethane) + O=COC1CCCC(F)O1", "type": "exchange of groups with methane", "delta_h_kcal_per_mol": 10.5}
{"reaction": "CSc1nc([N+](=O)[O-])co1 + ClCl (chlorine) -> CSc1nc([N+](=O)[O-])c(Cl)o1 + Cl (hydrogen chloride)", "type": "chlorination of the aromatic ring", "delta_h_kcal_per_mol": -22.9}
{"reaction": "CSc1nc([N+](=O)[O-])co1 + O[N+](=O)[O-] (nitric acid) -> CSc1nc([N+](=O)[O-])c([N+](=O)[O-])o1 + O (water)", "type": "nitration of the aromatic ring with nitric acid", "delta_h_kcal_per_mol": -13.7}
{"reaction": "CSc1nc([N+](=O)[O-])co1 + 3 [H][H] (hydrogen) -> CSc1nc(N)co1 + 2 O (water)", "type": "reduction of the nitro group with hydrogen", "delta_h_kcal_per_mol": -114.4}
{"reaction": "CSc1nc([N+](=O)[O-])co1 + ClCl (chlorine) -> O=[N+]([O-])c1coc(SCCl)n1 + Cl (hydrogen chloride)", "type": "chlorination of a saturated carbon", "delta_h_kcal_per_mol": -23.9}
{"reaction": "C=CN1CCC(C2CC2)C1 + Br (hydrogen bromide) -> BrCCN1CCC(C2CC2)C1", "type": "addition of hydrogen bromide to the C=C bond", "delta_h_kcal_per_mol": -11.0}
{"reaction": "C=CN1CCC(C2CC2)C1 + [H][H] (hydrogen) -> C=CN1CCC(C(C)C)C1", "type": "opening of the three-membered ring with hydrogen", "delta_h_kcal_per_mol": -37.7}
{"reaction": "C=CN1CCC(C2CC2)C1 + [H][H] (hydrogen) -> C=CN1CCC(CCC)C1", "type": "opening of the three-membered ring with hydrogen", "delta_h_kcal_per_mol": -36.0}
{"reaction": "C=CN1CCC(C2CC2)C1 + BrBr (bromine) -> BrCC(Br)N1CCC(C2CC2)C1", "type": "addition of bromine to the C=C bond", "delta_h_kcal_per_mol": -31.5}
{"reaction": "O=[N+]([O-])C1CC(Br)CO1 + ClCl (chlorine) -> O=[N+]([O-])C1(Cl)CC(Br)CO1 + Cl (hydrogen chloride)", "type": "chlorination of a saturated carbon", "delta_h_kcal_per_mol": -24.8}
{"reaction": "O=[N+]([O-])C1CC(Br)CO1 + N (ammonia) -> NC1COC([N+](=O)[O-])C1 + Br (hydrogen bromide)", "type": "exchange of bromine for amino", "delta_h_kcal_per_mol": 2.4}
{"reaction": "O=[N+]([O-])C1CC(Br)CO1 + 3 [H][H] (hydrogen) -> NC1CC(Br)CO1 + 2 O (water)", "type": "reduction of the nitro group with hydrogen", "delta_h_kcal_per_mol": -108.6}
{"reaction": "O=[N+]([O-])C1CC(Br)CO1 + Cl (hydrogen chloride) -> O=[N+]([O-])C1CC(Cl)CO1 + Br (hydrogen bromide)", "type": "exchange of bromine for chlorine", "delta_h_kcal_per_mol": 1.9}
{"reaction": "CC(C)c1cc(Br)cc(C(C)(C)C)c1 + C (methane) -> CC (ethane) + CCc1cc(Br)cc(C(C)(C)C)c1", "type": "exchange of groups with methane", "delta_h_kcal_per_mol": 3.9}
{"reaction": "CC(C)c1cc(Br)cc(C(C)(C)C)c1 + ClCl (chlorine) -> CC(C)c1cc(Br)cc(C(C)(C)CCl)c1 + Cl (hydrogen chloride)", "type": "chlorination of a saturated carbon", "delta_h_kcal_per_mol": -28.4}
{"reaction": "CC(C)c1cc(Br)cc(C(C)(C)C)c1 + ClCl (chlorine) -> CC(CCl)c1cc(Br)cc(C(C)(C)C)c1 + Cl (hydrogen chloride)", "type": "chlorination of a saturated carbon", "delta_h_kcal_per_mol": -28.7}
{"reaction": "CC(C)c1cc(Br)cc(C(C)(C)C)c1 + O[N+](=O)[O-] (nitric acid) -> CC(C)c1cc(C(C)(C)C)cc(Br)c1[N+](=O)[O-] + O (water)", "type": "nitration of the aromatic ring with nitric acid", "delta_h_kcal_per_mol": -24.0}
{"reaction": "COCC(=O)OP(=O)(O)O + ClCl (chlorine) -> O=C(COCCl)OP(=O)(O)O + Cl (hydrogen chloride)", "type": "chlorination of a saturated carbon", "delta_h_kcal_per_mol": -31.6}
{"reaction": "COCC(=O)OP(=O)(O)O + C (methane) -> CCOC + O=COP(=O)(O)O", "type": "exchange of groups with methane", "delta_h_kcal_per_mol": 7.2}
{"reaction": "COCC(=O)OP(=O)(O)O + O (water) -> COCC(=O)O + O=P(O)(O)O (phosphoric acid)", "type": "hydrolysis of the phosphate", "delta_h_kcal_per_mol": -4.0}
{"reaction": "COCC(=O)OP(=O)(O)O + ClCl (chlorine) -> COC(Cl)C(=O)OP(=O)(O)O + Cl (hydrogen chloride)", "type": "chlorination of a saturated carbon", "delta_h_kcal_per_mol": -27.6}